# Heats of reaction (computed, gas phase, 298.15 K, ±0.7 kcal/mol)

reaction: type; ΔH (kcal/mol)
- C=CC1CC(CC)CO1 + C=CC=C = CCC1COC(C2CC=CCC2)C1: Diels-Alder reaction with 1,3-butadiene; -40.7